## Bond lengths and angles, calculated (isolated molecules, atoms numbered as in the SMILES, hydrogens last)

### CC(C)(C)/C=C\OCc1ccc(F)cc1

bond: length (Å)
- C1-C2: 1.532
- C2-C3: 1.528
- C2-C4: 1.532
- C2-C5: 1.513
- C5=C6: 1.333
- C6-O7: 1.366
- O7-C8: 1.420
- C8-C9: 1.507
- C9:C10: 1.394
- C10:C11: 1.389
- C11:C12: 1.384
- C12-F13: 1.343
- C12:C14: 1.382
- C14:C15: 1.391
- C15:C9: 1.392
- C1-H16: 1.092
- C1-H17: 1.090
- C1-H18: 1.088
- C3-H19: 1.091
- C3-H20: 1.091
- C3-H21: 1.090
- C4-H22: 1.089
- C4-H23: 1.091
- C4-H24: 1.092
- C5-H25: 1.083
- C6-H26: 1.084
- C8-H27: 1.089
- C8-H28: 1.094
- C10-H29: 1.081
- C11-H30: 1.080
- C14-H31: 1.080
- C15-H32: 1.082

angle: value (degrees)
- C1-C2-C3: 109.1
- C1-C2-C4: 109.3
- C1-C2-C5: 110.3
- C3-C2-C4: 108.9
- C3-C2-C5: 108.5
- C4-C2-C5: 110.6
- C2-C5-C6: 127.1
- C5-C6-O7: 123.0
- C6-O7-C8: 113.8
- O7-C8-C9: 112.9
- C8-C9-C10: 120.5
- C8-C9-C15: 120.4
- C10-C9-C15: 119.2
- C9-C10-C11: 120.7

### CC(C)(C)/C=C/OCc1ccc(N)cc1

bond: length (Å)
- C1-C2: 1.524
- C2-C3: 1.532
- C2-C4: 1.531
- C2-C5: 1.508
- C5=C6: 1.334
- C6-O7: 1.363
- O7-C8: 1.418
- C8-C9: 1.507
- C9:C10: 1.391
- C10:C11: 1.389
- C11:C12: 1.395
- C12-N13: 1.398
- C12:C14: 1.397
- C14:C15: 1.387
- C15:C9: 1.392
- C1-H16: 1.090
- C1-H17: 1.091
- C1-H18: 1.091
- C3-H19: 1.090
- C3-H20: 1.092
- C3-H21: 1.091
- C4-H22: 1.091
- C4-H23: 1.090
- C4-H24: 1.091
- C5-H25: 1.083
- C6-H26: 1.080
- C8-H27: 1.094
- C8-H28: 1.089
- C10-H29: 1.083
- C11-H30: 1.083
- N13-H31: 1.006
- N13-H32: 1.007
- C14-H33: 1.083
- C15-H34: 1.082

angle: value (degrees)
- C1-C2-C3: 109.1
- C1-C2-C4: 109.1
- C1-C2-C5: 112.9
- C3-C2-C4: 108.9
- C3-C2-C5: 108.1
- C4-C2-C5: 108.7
- C2-C5-C6: 125.0
- C5-C6-O7: 127.8
- C6-O7-C8: 116.9
- O7-C8-C9: 113.7
- C8-C9-C10: 120.6
- C8-C9-C15: 121.1
- C10-C9-C15: 118.3
- C9-C10-C11: 121.2

### CC(C)(C)CO/C=C/Br

bond: length (Å)
- C1-C2: 1.526
- C2-C3: 1.526
- C2-C4: 1.526
- C2-C5: 1.520
- C5-O6: 1.422
- O6-C7: 1.348
- C7=C8: 1.335
- C8-Br9: 1.883
- C1-H10: 1.090
- C1-H11: 1.091
- C1-H12: 1.091
- C3-H13: 1.088
- C3-H14: 1.091
- C3-H15: 1.090
- C4-H16: 1.090
- C4-H17: 1.091
- C4-H18: 1.088
- C5-H19: 1.096
- C5-H20: 1.096
- C7-H21: 1.080
- C8-H22: 1.075

angle: value (degrees)
- C1-C2-C3: 109.8
- C1-C2-C4: 109.8
- C1-C2-C5: 107.2
- C3-C2-C4: 110.1
- C3-C2-C5: 109.9
- C4-C2-C5: 109.9
- C2-C5-O6: 109.4
- C5-O6-C7: 116.2
- O6-C7-C8: 126.6
- C7-C8-Br9: 119.8

### CC(C)(C)CO/C=C\C(=O)O

bond: length (Å)
- C1-C2: 1.526
- C2-C3: 1.526
- C2-C4: 1.526
- C2-C5: 1.519
- C5-O6: 1.430
- O6-C7: 1.331
- C7=C8: 1.343
- C8-C9: 1.462
- C9=O10: 1.207
- C9-O11: 1.358
- C1-H12: 1.090
- C1-H13: 1.092
- C1-H14: 1.089
- C3-H15: 1.091
- C3-H16: 1.090
- C3-H17: 1.091
- C4-H18: 1.089
- C4-H19: 1.092
- C4-H20: 1.090
- C5-H21: 1.094
- C5-H22: 1.094
- C7-H23: 1.086
- C8-H24: 1.077
- O11-H25: 0.965

angle: value (degrees)
- C1-C2-C3: 110.1
- C1-C2-C4: 109.9
- C1-C2-C5: 109.7
- C3-C2-C4: 110.1
- C3-C2-C5: 107.3
- C4-C2-C5: 109.7
- C2-C5-O6: 108.7
- C5-O6-C7: 115.3
- O6-C7-C8: 124.1
- C7-C8-C9: 124.0
- C8-C9-O10: 127.4
- C8-C9-O11: 110.7
- O10-C9-O11: 121.9

### CC(C)(C)CO/C=C\C(F)F

bond: length (Å)
- C1-C2: 1.526
- C2-C3: 1.526
- C2-C4: 1.526
- C2-C5: 1.520
- C5-O6: 1.427
- O6-C7: 1.350
- C7=C8: 1.333
- C8-C9: 1.480
- C9-F10: 1.365
- C9-F11: 1.365
- C1-H12: 1.090
- C1-H13: 1.091
- C1-H14: 1.091
- C3-H15: 1.090
- C3-H16: 1.091
- C3-H17: 1.089
- C4-H18: 1.089
- C4-H19: 1.090
- C4-H20: 1.091
- C5-H21: 1.095
- C5-H22: 1.094
- C7-H23: 1.084
- C8-H24: 1.079
- C9-H25: 1.087

angle: value (degrees)
- C1-C2-C3: 109.8
- C1-C2-C4: 109.8
- C1-C2-C5: 107.2
- C3-C2-C4: 110.2
- C3-C2-C5: 109.9
- C4-C2-C5: 109.9
- C2-C5-O6: 109.5
- C5-O6-C7: 114.6
- O6-C7-C8: 122.6
- C7-C8-C9: 122.9
- C8-C9-F10: 110.4
- C8-C9-F11: 110.3
- F10-C9-F11: 105.9

### CC(C)(C)CO/C=C/C=O

bond: length (Å)
- C1-C2: 1.526
- C2-C3: 1.527
- C2-C4: 1.526
- C2-C5: 1.519
- C5-O6: 1.429
- O6-C7: 1.333
- C7=C8: 1.345
- C8-C9: 1.455
- C9=O10: 1.213
- C1-H11: 1.091
- C1-H12: 1.090
- C1-H13: 1.088
- C3-H14: 1.091
- C3-H15: 1.091
- C3-H16: 1.090
- C4-H17: 1.091
- C4-H18: 1.089
- C4-H19: 1.090
- C5-H20: 1.094
- C5-H21: 1.094
- C7-H22: 1.083
- C8-H23: 1.079
- C9-H24: 1.106

angle: value (degrees)
- C1-C2-C3: 109.8
- C1-C2-C4: 110.2
- C1-C2-C5: 110.0
- C3-C2-C4: 109.8
- C3-C2-C5: 106.9
- C4-C2-C5: 109.9
- C2-C5-O6: 109.3
- C5-O6-C7: 116.4
- O6-C7-C8: 128.4
- C7-C8-C9: 117.9
- C8-C9-O10: 124.5